Effects of one substituent (calculated, gas phase, 298.15 K, ±2 kJ/mol):

**Bond dissociation enthalpy**

substituent: molecule; product; bond dissociation enthalpy (kJ/mol)
- acetyl: CC(=O)c1ccc[nH]1; CC(=O)c1cc[c][nH]1 + [H]; 500
- ethynyl: C#Cc1ccc[nH]1; C#Cc1cc[c][nH]1 + [H]; 501
- methylsulfonyl: CS(=O)(=O)c1ccc[nH]1; CS(=O)(=O)c1cc[c][nH]1 + [H]; 502
- hydroxy: Oc1ccc[nH]1; Oc1cc[c][nH]1 + [H]; 503
- nitro: O=[N+]([O-])c1ccc[nH]1; O=[N+]([O-])c1cc[c][nH]1 + [H]; 503

**Proton affinity**

substituent: molecule; product; proton affinity (kJ/mol)
- trifluoromethoxy: O=C(COC(F)(F)F)OC(=O)CC(F)F; O=C(CC(F)F)OC(=[OH+])COC(F)(F)F; 787
- H: CC(=O)OC(=O)CC(F)F; CC(=[OH+])OC(=O)CC(F)F; 815
- 4-methylphenyl: Cc1ccc(CC(=O)OC(=O)CC(F)F)cc1; Cc1ccc(CC(=[OH+])OC(=O)CC(F)F)cc1; 833
- tert-butyl: CC(C)(C)CC(=O)OC(=O)CC(F)F; CC(C)(C)CC(=[OH+])OC(=O)CC(F)F; 835
- hydroxymethyl: O=C(CCO)OC(=O)CC(F)F; O=C(CC(F)F)OC(=[OH+])CCO; 841